## Enthalpies of homolysis, calculated (gas phase, 298.15 K, machine-learned potential, ±0.02 eV)

### CC(CC(N)=O)P(=O)(O)O

bond: radicals formed | enthalpy of homolysis (eV)
- C-C: methyl radical, [CH3] + NC(=O)C[CH]P(=O)(O)O | 3.841
- C-C: C[CH]P(=O)(O)O + [CH2]C(N)=O | 3.861
- C-C: [CH2]C(C)P(=O)(O)O + N[C]=O | 3.975
- C-N: CC(C[C]=O)P(=O)(O)O + amino radical, [NH2] | 4.476
- C-P: C[CH]CC(N)=O + O=[P](O)O | 4.107
- O-P: CC(CC(N)=O)[P](=O)O + hydroxyl radical, [OH] | 5.306
- C-H: [CH2]C(CC(N)=O)P(=O)(O)O + hydrogen atom, [H] | 4.387
- C-H: C[C](CC(N)=O)P(=O)(O)O + hydrogen atom, [H] | 4.164
- C-H: CC([CH]C(N)=O)P(=O)(O)O + hydrogen atom, [H] | 4.062
- N-H: CC(CC([NH])=O)P(=O)(O)O + hydrogen atom, [H] | 4.979
- O-H: CC(CC(N)=O)P([O])(=O)O + hydrogen atom, [H] | 4.984

### CC(CC(N)=O)S(C)(=O)=O

- C-C: methyl radical, [CH3] + CS(=O)(=O)[CH]CC(N)=O | 3.873
- C-C: C[CH]S(C)(=O)=O + [CH2]C(N)=O | 3.803
- C-C: [CH2]C(C)S(C)(=O)=O + N[C]=O | 3.794
- C-N: CC(C[C]=O)S(C)(=O)=O + amino radical, [NH2] | 4.340
- C-S: C[CH]CC(N)=O + C[S](=O)=O | 3.134
- C-S: CC(CC(N)=O)[S](=O)=O + methyl radical, [CH3] | 3.103
- C-H: [CH2]C(CC(N)=O)S(C)(=O)=O + hydrogen atom, [H] | 4.389
- C-H: C[C](CC(N)=O)S(C)(=O)=O + hydrogen atom, [H] | 4.134
- C-H: CC([CH]C(N)=O)S(C)(=O)=O + hydrogen atom, [H] | 4.165
- N-H: CC(CC([NH])=O)S(C)(=O)=O + hydrogen atom, [H] | 4.906
- C-H: [CH2]S(=O)(=O)C(C)CC(N)=O + hydrogen atom, [H] | 4.509

### CC(CC(N)=O)[N+](=O)[O-]

- C-C: methyl radical, [CH3] + NC(=O)C[CH][N+](=O)[O-] | 3.782
- C-C: C[CH][N+](=O)[O-] + [CH2]C(N)=O | 3.632
- C-C: [CH2]C(C)[N+](=O)[O-] + N[C]=O | 3.852
- C-N: CC(C[C]=O)[N+](=O)[O-] + amino radical, [NH2] | 4.369
- C-H: [CH2]C(CC(N)=O)[N+](=O)[O-] + hydrogen atom, [H] | 4.462
- C-H: C[C](CC(N)=O)[N+](=O)[O-] + hydrogen atom, [H] | 3.987
- C-H: CC([CH]C(N)=O)[N+](=O)[O-] + hydrogen atom, [H] | 4.189
- N-H: CC(CC([NH])=O)[N+](=O)[O-] + hydrogen atom, [H] | 4.889
- C-N: C[CH]CC(N)=O + O=[N+][O-] | 2.715

### CC(CC1CC1)C(C)(C)C

- C-C: methyl radical, [CH3] + CC(C)(C)[CH]CC1CC1 | 3.739
- C-C: C[CH]C(C)(C)C + [CH2]C1CC1 | 3.592
- C-C: [CH2]C(C)C(C)(C)C + [CH]1CC1 | 4.212
- C-C: C[CH]CC1CC1 + tert-butyl radical, C[C](C)C | 3.554
- C-C: C[C](C)C(C)CC1CC1 + methyl radical, [CH3] | 3.679
- C-H: [CH2]C(CC1CC1)C(C)(C)C + hydrogen atom, [H] | 4.351
- C-H: C[C](CC1CC1)C(C)(C)C + hydrogen atom, [H] | 4.193
- C-H: CC([CH]C1CC1)C(C)(C)C + hydrogen atom, [H] | 4.137
- C-H: CC(C[C]1CC1)C(C)(C)C + hydrogen atom, [H] | 4.573
- C-H: CC(CC1[CH]C1)C(C)(C)C + hydrogen atom, [H] | 4.711
- C-H: [CH2]C(C)(C)C(C)CC1CC1 + hydrogen atom, [H] | 4.392

### CC(CC1CC1)C1CC1

- C-C: methyl radical, [CH3] + [CH](CC1CC1)C1CC1 | 3.771
- C-C: C[CH]C1CC1 + [CH2]C1CC1 | 3.626
- C-C: [CH2]C(C)C1CC1 + [CH]1CC1 | 4.270
- C-C: C[CH]CC1CC1 + [CH]1CC1 | 4.226
- C-H: [CH2]C(CC1CC1)C1CC1 + hydrogen atom, [H] | 4.409
- C-H: C[C](CC1CC1)C1CC1 + hydrogen atom, [H] | 4.167
- C-H: CC([CH]C1CC1)C1CC1 + hydrogen atom, [H] | 4.221
- C-H: CC(C[C]1CC1)C1CC1 + hydrogen atom, [H] | 4.588
- C-H: CC(CC1[CH]C1)C1CC1 + hydrogen atom, [H] | 4.711
- C-H: CC(CC1CC1)[C]1CC1 + hydrogen atom, [H] | 4.610
- C-H: CC(CC1CC1)C1[CH]C1 + hydrogen atom, [H] | 4.708

### CC(CC1CC1)N(C)C

- C-C: methyl radical, [CH3] + CN(C)[CH]CC1CC1 | 3.520
- C-C: C[CH]N(C)C + [CH2]C1CC1 | 3.360
- C-C: [CH2]C(C)N(C)C + [CH]1CC1 | 4.255
- C-N: C[CH]CC1CC1 + C[N]C | 3.346
- C-N: C[N]C(C)CC1CC1 + methyl radical, [CH3] | 3.310
- C-H: [CH2]C(CC1CC1)N(C)C + hydrogen atom, [H] | 4.418
- C-H: C[C](CC1CC1)N(C)C + hydrogen atom, [H] | 3.982
- C-H: CC([CH]C1CC1)N(C)C + hydrogen atom, [H] | 4.180
- C-H: CC(C[C]1CC1)N(C)C + hydrogen atom, [H] | 4.604
- C-H: CC(CC1[CH]C1)N(C)C + hydrogen atom, [H] | 4.713
- C-H: [CH2]N(C)C(C)CC1CC1 + hydrogen atom, [H] | 3.944

### CC(CC1CC1)OP(=O)(O)O

- C-C: methyl radical, [CH3] + O=P(O)(O)O[CH]CC1CC1 | 3.968
- C-C: C[CH]OP(=O)(O)O + [CH2]C1CC1 | 3.795
- C-C: [CH2]C(C)OP(=O)(O)O + [CH]1CC1 | 4.350
- C-O: C[CH]CC1CC1 + [O]P(=O)(O)O | 4.151
- O-P: CC([O])CC1CC1 + O=[P](O)O | 4.976
- O-P: CC(CC1CC1)O[P](=O)O + hydroxyl radical, [OH] | 5.345
- C-H: [CH2]C(CC1CC1)OP(=O)(O)O + hydrogen atom, [H] | 4.477
- C-H: C[C](CC1CC1)OP(=O)(O)O + hydrogen atom, [H] | 4.264
- C-H: CC([CH]C1CC1)OP(=O)(O)O + hydrogen atom, [H] | 4.215
- C-H: CC(C[C]1CC1)OP(=O)(O)O + hydrogen atom, [H] | 4.631
- C-H: CC(CC1[CH]C1)OP(=O)(O)O + hydrogen atom, [H] | 4.718
- O-H: CC(CC1CC1)OP([O])(=O)O + hydrogen atom, [H] | 4.923

### CC(CC1CC1)OS(C)(=O)=O

- C-C: methyl radical, [CH3] + CS(=O)(=O)O[CH]CC1CC1 | 4.010
- C-C: C[CH]OS(C)(=O)=O + [CH2]C1CC1 | 3.789
- C-C: [CH2]C(C)OS(C)(=O)=O + [CH]1CC1 | 4.356
- C-O: C[CH]CC1CC1 + CS([O])(=O)=O | 3.925
- O-S: CC([O])CC1CC1 + C[S](=O)=O | 3.610
- C-S: CC(CC1CC1)O[S](=O)=O + methyl radical, [CH3] | 3.384
- C-H: [CH2]C(CC1CC1)OS(C)(=O)=O + hydrogen atom, [H] | 4.472
- C-H: C[C](CC1CC1)OS(C)(=O)=O + hydrogen atom, [H] | 4.300
- C-H: CC([CH]C1CC1)OS(C)(=O)=O + hydrogen atom, [H] | 4.198
- C-H: CC(C[C]1CC1)OS(C)(=O)=O + hydrogen atom, [H] | 4.619
- C-H: CC(CC1[CH]C1)OS(C)(=O)=O + hydrogen atom, [H] | 4.731
- C-H: [CH2]S(=O)(=O)OC(C)CC1CC1 + hydrogen atom, [H] | 4.541